# Reaction enthalpies from bond strengths, calculated (gas phase, 298.15 K, bond dissociation enthalpies in kcal/mol, from a machine-learned potential, ±0.5 kcal/mol)

NC1CCN(Br)C1 + water, O → hydroxylamine, NO + BrN1CCCC1; broken N-C in NC1CCN(Br)C1 85.0, O-H in water, O 118.6; formed N-O in hydroxylamine, NO 63.6, C-H in BrN1CCCC1 98.0; ΔH 203.6 - 161.6 = 42.0 kcal/mol

CC(C)c1ccc2c(O)c[nH]c2c1 + hydrogen fluoride, F → Oc1c[nH]c2cc(F)ccc12 + propane, CCC; broken C-C in CC(C)c1ccc2c(O)c[nH]c2c1 100.8, F-H in hydrogen fluoride, F 136.3; formed C-F in Oc1c[nH]c2cc(F)ccc12 126.4, C-H in propane, CCC 98.4; ΔH 237.1 - 224.8 = 12.3 kcal/mol

NCC(=O)CCC=O + hydrogen peroxide, OO → NCC(=O)CC(O)C=O + water, O; broken C-H in NCC(=O)CCC=O 92.7, O-O in hydrogen peroxide, OO 50.1; formed C-O in NCC(=O)CC(O)C=O 87.6, H-O in water, O 118.6; ΔH 142.8 - 206.2 = -63.4 kcal/mol

CSCC(N)CC=O + water, O → hydroxylamine, NO + CSCCCC=O; broken N-C in CSCC(N)CC=O 86.3, O-H in water, O 118.6; formed N-O in hydroxylamine, NO 63.6, C-H in CSCCCC=O 97.8; ΔH 204.9 - 161.4 = 43.5 kcal/mol